## Computed electron affinities of radicals (isolated molecules, 298.15 K, machine-learned potential, ±0.5 kcal/mol)

radical	anion	electron affinity (kcal/mol)
[O]C(=O)CC=CB(O)O	O=C([O-])CC=CB(O)O	98.0
O=C(O)[CH]C=CB(O)O	O=C(O)[CH-]C=CB(O)O	53.2
[O]B(O)C=CCC(=O)O	O=C(O)CC=CB([O-])O	75.0
COc1ccc([S])[nH]1	COc1ccc([S-])[nH]1	39.3
COC1=CC=C(S)[N]1	COc1ccc(S)[n-]1	42.7